## Bond dissociation enthalpies, computed (gas phase, 298.15 K, from a machine-learned potential, ±2 kJ/mol)

### CC(C)(C)COC(=O)CS(C)(=O)=O

bond: radicals formed, bond dissociation enthalpy (kJ/mol)
C-H: [CH2]S(=O)(=O)CC(=O)OCC(C)(C)C + [H], 436
C-H: [CH2]C(C)(C)COC(=O)CS(C)(=O)=O + [H], 429
C-O: CC(C)(C)C[O] + CS(=O)(=O)C[C]=O, 426
C-H: CC(C)(C)COC(=O)[CH]S(C)(=O)=O + [H], 419
C-H: CC(C)(C)[CH]OC(=O)CS(C)(=O)=O + [H], 415
C-O: [CH2]C(C)(C)C + CS(=O)(=O)CC([O])=O, 395
C-C: CC(C)(C)CO[C]=O + [CH2]S(C)(=O)=O, 394
C-C: C[C](C)C + [CH2]OC(=O)CS(C)(=O)=O, 372
C-C: [CH3] + C[C](C)COC(=O)CS(C)(=O)=O, 363
C-S: CC(C)(C)COC(=O)C[S](=O)=O + [CH3], 308
C-S: [CH2]C(=O)OCC(C)(C)C + C[S](=O)=O, 277

### c1ccc(CNc2csnn2)cc1

C-H: [c]1ccc(CNc2csnn2)cc1 + [H], 473
C-H: [c]1cccc(CNc2csnn2)c1 + [H], 471
C-H: [c]1ccccc1CNc1csnn1 + [H], 471
C-H: [c]1snnc1NCc1ccccc1 + [H], 470
C-N: [NH]Cc1ccccc1 + [c]1csnn1, 448
C-C: [c]1ccccc1 + [CH2]Nc1csnn1, 397
N-H: c1ccc(C[N]c2csnn2)cc1 + [H], 378
C-H: [CH](Nc1csnn1)c1ccccc1 + [H], 341
C-N: [CH2]c1ccccc1 + [NH]c1csnn1, 262

### N#CCNC(=O)CN

N-H: N#CC[N]C(=O)CN + [H], 464
C-C: [C]#N + [CH2]NC(=O)CN, 461
N-H: N#CCNC(=O)C[NH] + [H], 419
C-N: N#CC[NH] + NC[C]=O, 411
C-N: [CH2]C#N + [NH]C(=O)CN, 365
C-H: N#CCNC(=O)[CH]N + [H], 364
C-N: [CH2]C(=O)NCC#N + [NH2], 356
C-C: N#CCN[C]=O + [CH2]N, 354
C-H: N#C[CH]NC(=O)CN + [H], 352

### CC(=O)Nc1cccc(C=CCO)c1

C-C: CC(=O)Nc1c[c]ccc1 + [CH]=CCO, 490
C-H: CC(=O)Nc1cc[c]c(C=CCO)c1 + [H], 476
C-H: CC(=O)Nc1[c]ccc(C=CCO)c1 + [H], 474
C-H: CC(=O)Nc1c[c]cc(C=CCO)c1 + [H], 472
C-H: CC(=O)Nc1[c]c(C=CCO)ccc1 + [H], 466
C-N: CC([NH])=O + OCC=Cc1c[c]ccc1, 460
C-H: CC(=O)Nc1cccc(C=[C]CO)c1 + [H], 456
O-H: CC(=O)Nc1cccc(C=CC[O])c1 + [H], 442
C-H: CC(=O)Nc1cccc([C]=CCO)c1 + [H], 438
C-C: [CH]=Cc1cccc(NC(C)=O)c1 + [CH2]O, 410
C-H: [CH2]C(=O)Nc1cccc(C=CCO)c1 + [H], 410
N-H: CC(=O)[N]c1cccc(C=CCO)c1 + [H], 405
C-C: [CH3] + O=[C]Nc1cccc(C=CCO)c1, 368
C-N: C[C]=O + [NH]c1cccc(C=CCO)c1, 350
C-H: CC(=O)Nc1cccc(C=C[CH]O)c1 + [H], 318
C-O: [CH2]C=Cc1cccc(NC(C)=O)c1 + [OH], 313

### O=[N+]([O-])c1ccc(C2CS2)cc1

C-H: O=[N+]([O-])c1[c]cc(C2CS2)cc1 + [H], 484
C-H: O=[N+]([O-])c1c[c]c(C2CS2)cc1 + [H], 468
C-C: O=[N+]([O-])c1cc[c]cc1 + [CH]1CS1, 438
C-H: O=[N+]([O-])c1ccc(C2[CH]S2)cc1 + [H], 413
C-H: O=[N+]([O-])c1ccc([C]2CS2)cc1 + [H], 375
C-N: O=[N+][O-] + [c]1ccc(C2CS2)cc1, 308

### NCC1CCCC(O)N1

O-H: NCC1CCCC([O])N1 + [H], 449
C-H: NCC1CC[CH]C(O)N1 + [H], 427
C-H: NCC1[CH]CCC(O)N1 + [H], 422
C-H: NCC1C[CH]CC(O)N1 + [H], 418
N-H: [NH]CC1CCCC(O)N1 + [H], 417
N-H: NCC1CCCC(O)[N]1 + [H], 400
C-O: NCC1CCC[CH]N1 + [OH], 390
C-H: NCC1CCC[C](O)N1 + [H], 390
C-H: N[CH]C1CCCC(O)N1 + [H], 385
C-H: NC[C]1CCCC(O)N1 + [H], 379
C-N: [NH2] + [CH2]C1CCCC(O)N1, 368
C-C: [CH2]N + OC1CCC[CH]N1, 324

### CC(=O)OC1CCCC(CO)N1

O-H: CC(=O)OC1CCCC(C[O])N1 + [H], 437
C-H: CC(=O)OC1[CH]CCC(CO)N1 + [H], 429
C-H: CC(=O)OC1CC[CH]C(CO)N1 + [H], 426
C-O: C[C]=O + [O]C1CCCC(CO)N1, 424
C-H: CC(=O)OC1C[CH]CC(CO)N1 + [H], 421
C-H: [CH2]C(=O)OC1CCCC(CO)N1 + [H], 419
N-H: CC(=O)OC1CCCC(CO)[N]1 + [H], 415
C-O: [CH2]C1CCCC(OC(C)=O)N1 + [OH], 401
C-H: CC(=O)OC1CCCC([CH]O)N1 + [H], 398
C-H: CC(=O)O[C]1CCCC(CO)N1 + [H], 396
C-C: [CH3] + O=[C]OC1CCCC(CO)N1, 387
C-H: CC(=O)OC1CCC[C](CO)N1 + [H], 386
C-O: CC([O])=O + OCC1CCC[CH]N1, 368
C-C: CC(=O)OC1CCC[CH]N1 + [CH2]O, 337

### C#CN1CC(C(C)=O)CC1=O

C-H: [C]#CN1CC(C(C)=O)CC1=O + [H], 517
C-N: [C]#C + CC(=O)C1C[N]C(=O)C1, 514
C-H: C#CN1CC(C([CH2])=O)CC1=O + [H], 403
C-H: C#CN1CC(C(C)=O)[CH]C1=O + [H], 396
C-H: C#CN1[CH]C(C(C)=O)CC1=O + [H], 392
C-H: C#CN1C[C](C(C)=O)CC1=O + [H], 370
C-C: C#CN1CC([C]=O)CC1=O + [CH3], 359
C-C: C#CN1C[CH]CC1=O + C[C]=O, 336